Calculated electron affinities of radicals (isolated molecules, 298.15 K, machine-learned potential, ±2 kJ/mol)

radical: anion | electron affinity (kJ/mol)
CC[N]c1cccc(C(=O)O)c1: CC[N-]c1cccc(C(=O)O)c1 | 192.2
CCNc1cccc(C([O])=O)c1: CCNc1cccc(C(=O)[O-])c1 | 337.4
CC[N]c1cccc(C(C)(C)C)c1: CC[N-]c1cccc(C(C)(C)C)c1 | 159.9
CC[N]c1cccc(C)c1: CC[N-]c1cccc(C)c1 | 157.1